**Calculated enthalpies of isomers (isolated molecules, 298.15 K, ±1.1 kJ/mol)**

**C10H9ClO**

| isomer | enthalpy above the lowest of these (kJ/mol) |
| --- | --- |
| CC(=O)/C=C/c1ccc(Cl)cc1 | 0.0 |
| CC(=O)/C=C\c1ccc(Cl)cc1 | 21.4 |

**C10H12N4O5S**

| isomer | enthalpy above the lowest of these (kJ/mol) |
| --- | --- |
| O=C(OCC(=O)[C@H]1C[C@H]2CCO[C@]21NO)c1nnsn1 | 0.0 |
| O=C(OCC(=O)[C@H]1C[C@@H]2CCO[C@@]21NO)c1nnsn1 | 1.2 |